**Computed acidities (isolated molecules, 298.15 K, machine-learned potential, ±0.5 kcal/mol)**

O=S(=O)(NC1CCCC1)c1cnncn1:

ion formed: atom; deprotonation enthalpy (kcal/mol)
- O=S(=O)([N-]C1CCCC1)c1cnncn1: N; 331.3

NC=CCc1ccccc1:

- [NH-]C=CCc1ccccc1: N; 368.8

O=CC=NC(=O)Cc1ccco1:

- O=CC=NC(=O)[CH-]c1ccco1: C; 332.9

CC(=O)OC1CCN([N+](=O)[O-])C1:

- [CH2-]C(=O)OC1CCN([N+](=O)[O-])C1: C; 360.5